Reaction energies (calculated, gas phase, 298.15 K, ±0.03 eV)

reaction,type,reaction enthalpy (eV)
CC(=O)Oc1cc(O)cc(CN)c1 + ClCl → CC(=O)Oc1cc(O)cc(CN)c1Cl + Cl,chlorination of the aromatic ring,-1.231
CC(=O)Oc1cc(O)cc(CN)c1 + ClCl → CC(=O)Oc1cc(O)c(Cl)c(CN)c1 + Cl,chlorination of the aromatic ring,-1.321
CC(=O)Oc1cc(O)cc(CN)c1 + O[N+](=O)[O-] → CC(=O)Oc1cc(O)c([N+](=O)[O-])c(CN)c1 + O,nitration of the aromatic ring with nitric acid,-1.330
CC(=O)Oc1cc(O)cc(CN)c1 + O → CC(=O)O + NCc1cc(O)cc(O)c1,hydrolysis of the C(=O)-O bond,-0.104
CC(=O)Oc1cc(O)cc(CN)c1 + C → CC(=O)Oc1cc(C)cc(O)c1 + CN,exchange of groups with methane,0.193
CC(=O)Oc1cc(O)cc(CN)c1 + O[N+](=O)[O-] → CC(=O)Oc1cc(O)cc(CN)c1[N+](=O)[O-] + O,nitration of the aromatic ring with nitric acid,-1.146
CC(=O)Oc1cc(O)cc(CN)c1 + ClCl → NCc1cc(O)cc(OC(=O)CCl)c1 + Cl,chlorination of a saturated carbon,-0.992
CC(=O)Oc1cc(O)cc(CN)c1 + ClCl → CC(=O)Oc1cc(O)cc(C(N)Cl)c1 + Cl,chlorination of a saturated carbon,-1.469